A molecule relaxed and distorted, calculated positions (Å). Atoms in the order of the SMILES, hydrogens last

C=CC/C=C\C(=C)c1ccncc1

Relaxed:
atom x y z
C1 2.39 -1.53 -1.53
C2 1.37 -0.93 -2.14
C3 -0.07 -1.01 -1.71
C4 -0.34 -1.99 -0.62
C5 -0.85 -1.77 0.61
C6 -1.24 -0.50 1.24
C7 -2.19 -0.49 2.18
C8 -0.55 0.77 0.90
C9 -1.26 1.96 0.71
C10 -0.57 3.13 0.43
N11 0.76 3.20 0.33
C12 1.44 2.06 0.51
C13 0.84 0.84 0.79
H14 3.40 -1.42 -1.89
H15 2.24 -2.14 -0.65
H16 1.56 -0.32 -3.01
H17 -0.43 -0.01 -1.45
H18 -0.66 -1.31 -2.58
H19 -0.13 -3.02 -0.87
H20 -1.04 -2.64 1.22
H21 -2.48 0.41 2.69
H22 -2.69 -1.41 2.47
H23 -2.34 1.96 0.76
H24 -1.10 4.06 0.28
H25 2.51 2.12 0.42
H26 1.44 -0.05 0.92

3.87 eV higher:
atom x y z
C1 2.41 -1.50 -1.35
C2 1.40 -0.84 -2.19
C3 -0.18 -0.96 -1.74
C4 -0.41 -2.01 -0.60
C5 -0.80 -1.83 0.68
C6 -1.24 -0.48 1.28
C7 -2.20 -0.55 2.13
C8 -0.51 0.72 0.86
C9 -1.20 1.95 0.70
C10 -0.59 3.15 0.47
N11 0.90 3.16 0.45
C12 1.52 2.05 0.47
C13 0.86 0.78 0.88
H14 3.47 -1.44 -1.92
H15 2.19 -2.11 -0.54
H16 1.50 -0.30 -3.06
H17 -0.36 -0.04 -1.43
H18 -0.70 -1.41 -2.69
H19 -0.04 -3.12 -0.80
H20 -1.09 -2.66 1.15
H21 -2.41 0.49 2.59
H22 -2.56 -1.45 2.53
H23 -2.39 2.08 0.81
H24 -1.15 4.04 0.26
H25 2.51 2.11 0.40
H26 1.52 -0.11 0.88